Computed conformers (isolated molecules, atoms numbered as in the SMILES, hydrogens last, from a machine-learned potential, ±0.4 kJ/mol)

**CO/C(CS)=N\CN**

| conformer | shape | ΔE (kJ/mol) |
| --- | --- | --- |
| 1 | C1-O2-C3-C4 11°; O2-C3-C4-S5 76°; C3-C4-S5-H14 57°; C3-N6-C7-N8 179°; N6-C7-N8-H17 -57° | 0.00 |
| 2 | C1-O2-C3-C4 -1°; O2-C3-C4-S5 178°; C3-C4-S5-H14 4°; C3-N6-C7-N8 -178°; N6-C7-N8-H17 57° | 5.44 |
| 3 | C1-O2-C3-C4 14°; O2-C3-C4-S5 76°; C3-C4-S5-H14 -166°; C3-N6-C7-N8 179°; N6-C7-N8-H17 -57° | 7.79 |
| 4 | C1-O2-C3-C4 27°; O2-C3-C4-S5 75°; C3-C4-S5-H14 -58°; C3-N6-C7-N8 174°; N6-C7-N8-H17 -58° | 8.51 |

**C#CCC(=O)/C=C(\O)C(F)(F)F**

| conformer | shape | ΔE (kJ/mol) |
| --- | --- | --- |
| 1 | C2-C3-C4-O5 -155°; C3-C4-C6-C7 178°; C6-C7-O8-H17 0°; C6-C7-C9-F10 121°; hydrogen bond O8-H···O5 1.68 Å | 0.00 |
| 2 | C2-C3-C4-O5 0°; C3-C4-C6-C7 180°; C6-C7-O8-H17 0°; C6-C7-C9-F10 0°; hydrogen bond O8-H···O5 1.69 Å | 4.45 |

**COC(=O)[C@@H](C)CCC1CC1**

| conformer | shape | ΔE (kJ/mol) |
| --- | --- | --- |
| 1 | C1-O2-C3-O4 2°; O2-C3-C5-C6 86°; C3-C5-C7-C8 64°; C5-C7-C8-C9 179°; C7-C8-C9-C10 152° | 0.00 |
| 2 | C1-O2-C3-O4 1°; O2-C3-C5-C6 86°; C3-C5-C7-C8 62°; C5-C7-C8-C9 60°; C7-C8-C9-C10 -162° | 0.03 |
| 3 | C1-O2-C3-O4 1°; O2-C3-C5-C6 112°; C3-C5-C7-C8 60°; C5-C7-C8-C9 61°; C7-C8-C9-C10 77° | 1.15 |
| 4 | C1-O2-C3-O4 0°; O2-C3-C5-C6 -67°; C3-C5-C7-C8 58°; C5-C7-C8-C9 -179°; C7-C8-C9-C10 154° | 2.37 |
| 5 | C1-O2-C3-O4 0°; O2-C3-C5-C6 -64°; C3-C5-C7-C8 58°; C5-C7-C8-C9 179°; C7-C8-C9-C10 -81° | 2.78 |

**CC(=O)N[C@@H](CN)Cc1ccc(C)cc1**

| conformer | shape | ΔE (kJ/mol) |
| --- | --- | --- |
| 1 | C1-C2-N4-C5 -170°; C2-N4-C5-C6 162°; N4-C5-C6-N7 -52°; C5-C6-N7-H23 -68°; N4-C5-C8-C9 168° | 0.00 |
| 2 | C1-C2-N4-C5 -180°; C2-N4-C5-C6 87°; N4-C5-C6-N7 -177°; C5-C6-N7-H23 -176°; N4-C5-C8-C9 -58° | 1.08 |
| 3 | C1-C2-N4-C5 178°; C2-N4-C5-C6 124°; N4-C5-C6-N7 57°; C5-C6-N7-H23 -159°; N4-C5-C8-C9 53° | 3.09 |
| 4 | C1-C2-N4-C5 169°; C2-N4-C5-C6 104°; N4-C5-C6-N7 -57°; C5-C6-N7-H23 -53°; N4-C5-C8-C9 54° | 4.53 |
| 5 | C1-C2-N4-C5 -169°; C2-N4-C5-C6 90°; N4-C5-C6-N7 -50°; C5-C6-N7-H23 -52°; N4-C5-C8-C9 -58° | 4.94 |